# Conformers of CN([C@H](OB(O)O)[C@H]1CCNN1)S(=O)(=O)C(=O)c1nn[nH]n1 (computed, gas phase, atoms numbered as in the SMILES, hydrogens last, ±0.4 kJ/mol)

conformer: shape | relative energy (kJ/mol)
- 1: C1-N2-C3-O4 61°; N2-C3-O4-B5 83°; C3-O4-B5-O6 8°; O4-B5-O6-H27 -169°; O4-B5-O7-H28 -179°; hydrogen bond O6-H···N19 2.28 Å | 0.0
- 2: C1-N2-C3-O4 51°; N2-C3-O4-B5 83°; C3-O4-B5-O6 -2°; O4-B5-O6-H27 173°; O4-B5-O7-H28 179° | 21.0